Computed tautomeric equilibria (isolated molecules, 298.15 K, ±1.4 kJ/mol)

tautomer A: tautomer B | ΔH (A to B) (kJ/mol) | ΔG (A to B) (kJ/mol)
OC1CCC=C1S: O=C1CCCC1S | -48.8 | -49.0
OC1CCC=C1S: OC1=CCCC1S | -9.1 | -7.9
OC1CCC=C1S: OC1CCCC1=S | -5.1 | -3.8
OC1CCC=C1S: OC1=C(S)CCC1 | -20.7 | -20.9